# Calculated conformers (isolated molecules, atoms numbered as in the SMILES, hydrogens last, ±0.1 kcal/mol)

## CN(C)[C@@](N)(C#N)CCC(=O)O

conformer	shape	energy above the lowest (kcal/mol)
1	C1-N2-C4-N5 174°; N2-C4-N5-H19 72°; N2-C4-C8-C9 176°; C4-C8-C9-C10 176°; C8-C9-C10-O11 -3°	0.00
2	C1-N2-C4-N5 -74°; N2-C4-N5-H19 -174°; N2-C4-C8-C9 -57°; C4-C8-C9-C10 80°; C8-C9-C10-O11 40°	0.51
3	C1-N2-C4-N5 -59°; N2-C4-N5-H19 -50°; N2-C4-C8-C9 57°; C4-C8-C9-C10 90°; C8-C9-C10-O11 5°	0.52
4	C1-N2-C4-N5 -58°; N2-C4-N5-H19 -60°; N2-C4-C8-C9 56°; C4-C8-C9-C10 -178°; C8-C9-C10-O11 5°	0.92
5	C1-N2-C4-N5 174°; N2-C4-N5-H19 -66°; N2-C4-C8-C9 174°; C4-C8-C9-C10 176°; C8-C9-C10-O11 -1°	0.95

## COC[C@@H]1C(=O)NC(=O)[C@@H]1C(F)F

conformer	shape	energy above the lowest (kcal/mol)
1	C1-O2-C3-C4 -176°; O2-C3-C4-C5 64°; C8-C10-C11-F12 72°	0.00
2	C1-O2-C3-C4 177°; O2-C3-C4-C5 -176°; C8-C10-C11-F12 -52°	1.17
3	C1-O2-C3-C4 172°; O2-C3-C4-C5 50°; C8-C10-C11-F12 -66°	1.25
4	C1-O2-C3-C4 80°; O2-C3-C4-C5 -179°; C8-C10-C11-F12 66°	2.59
5	C1-O2-C3-C4 172°; O2-C3-C4-C5 -81°; C8-C10-C11-F12 -70°	3.13

## COC[C@@H]1C(=O)NC(=O)[C@H]1C(F)F

conformer	shape	energy above the lowest (kcal/mol)
1	C1-O2-C3-C4 -176°; O2-C3-C4-C5 64°; C8-C10-C11-F12 -177°	0.00
2	C1-O2-C3-C4 75°; O2-C3-C4-C5 174°; C8-C10-C11-F12 -179°	2.25
3	C1-O2-C3-C4 -180°; O2-C3-C4-C5 177°; C8-C10-C11-F12 63°	2.38
4	C1-O2-C3-C4 -177°; O2-C3-C4-C5 63°; C8-C10-C11-F12 -73°	2.84
5	C1-O2-C3-C4 179°; O2-C3-C4-C5 179°; C8-C10-C11-F12 -66°	3.56

## O/N=C(/C[C@@H](F)OCc1nnsn1)B(O)O

conformer	shape	energy above the lowest (kcal/mol)
1	H17-O1-N2-C3 179°; N2-C3-C4-C5 118°; C3-C4-C5-F6 -177°; C4-C5-O7-C8 174°; C5-O7-C8-C9 -161°; hydrogen bond O15-H···O1 1.88 Å	0.00
2	H17-O1-N2-C3 -180°; N2-C3-C4-C5 87°; C3-C4-C5-F6 56°; C4-C5-O7-C8 174°; C5-O7-C8-C9 -168°; hydrogen bond O16-H···O1 1.92 Å	1.09
3	H17-O1-N2-C3 -179°; N2-C3-C4-C5 105°; C3-C4-C5-F6 -53°; C4-C5-O7-C8 176°; C5-O7-C8-C9 -170°; hydrogen bond O15-H···O7 1.85 Å; hydrogen bond O16-H···O1 1.92 Å	1.95
4	H17-O1-N2-C3 -179°; N2-C3-C4-C5 -100°; C3-C4-C5-F6 -58°; C4-C5-O7-C8 175°; C5-O7-C8-C9 -172°; hydrogen bond O16-H···O1 1.94 Å	2.06
5	H17-O1-N2-C3 4°; N2-C3-C4-C5 117°; C3-C4-C5-F6 178°; C4-C5-O7-C8 160°; C5-O7-C8-C9 -92°; hydrogen bond O1-H···O16 1.83 Å	7.09

## O/N=C(\C[C@@H](F)OCc1nnsn1)B(O)O

conformer	shape	energy above the lowest (kcal/mol)
1	H17-O1-N2-C3 -179°; N2-C3-C4-C5 -79°; C3-C4-C5-F6 174°; C4-C5-O7-C8 166°; C5-O7-C8-C9 -79°	0.00
2	H17-O1-N2-C3 -179°; N2-C3-C4-C5 104°; C3-C4-C5-F6 -53°; C4-C5-O7-C8 175°; C5-O7-C8-C9 -84°; hydrogen bond O15-H···N2 2.28 Å; hydrogen bond O16-H···O7 1.93 Å	1.85
3	H17-O1-N2-C3 179°; N2-C3-C4-C5 90°; C3-C4-C5-F6 62°; C4-C5-O7-C8 174°; C5-O7-C8-C9 -173°	2.31
4	H17-O1-N2-C3 -180°; N2-C3-C4-C5 104°; C3-C4-C5-F6 -52°; C4-C5-O7-C8 173°; C5-O7-C8-C9 77°; hydrogen bond O15-H···O7 1.93 Å; hydrogen bond O16-H···N2 2.29 Å	2.80
5	H17-O1-N2-C3 177°; N2-C3-C4-C5 -75°; C3-C4-C5-F6 -180°; C4-C5-O7-C8 142°; C5-O7-C8-C9 -77°	4.45

## COC(=O)[C@@H]1[C@@H](C(=O)Nc2noc(Br)n2)C[C@]2(CNO)CCC[C@H]12

conformer	shape	energy above the lowest (kcal/mol)
1	C1-O2-C3-O4 0°; O2-C3-C5-C6 -169°; C5-C6-C7-O8 -6°; C6-C7-N9-C10 -177°; C7-N9-C10-N11 -1°; hydrogen bond O20-H···O8 1.91 Å	0.00
2	C1-O2-C3-O4 0°; O2-C3-C5-C6 -174°; C5-C6-C7-O8 22°; C6-C7-N9-C10 5°; C7-N9-C10-N11 170°	0.04
3	C1-O2-C3-O4 0°; O2-C3-C5-C6 -174°; C5-C6-C7-O8 93°; C6-C7-N9-C10 175°; C7-N9-C10-N11 -138°; hydrogen bond N9-H···O4 2.01 Å	0.16
4	C1-O2-C3-O4 0°; O2-C3-C5-C6 -175°; C5-C6-C7-O8 103°; C6-C7-N9-C10 176°; C7-N9-C10-N11 9°; hydrogen bond N9-H···O4 1.98 Å	0.36
5	C1-O2-C3-O4 1°; O2-C3-C5-C6 1°; C5-C6-C7-O8 20°; C6-C7-N9-C10 2°; C7-N9-C10-N11 -1°	0.53